Computed forces (±0.009 eV/Å), one bond to hydrogen stretched or pressed. Atoms in the order of the SMILES, hydrogens last

molecule,bond,relaxed length (Å),length (Å),"force on H, away from its neighbour (eV/Å)",energy above the relaxed shape (eV)
NC(=O)/C=C/C(=O)CC(F)F,C8–H16,1.10,1.01,3.67,0.15